**Bond dissociation enthalpies (calculated, gas phase, 298.15 K, some bonds left out, from a machine-learned potential, ±0.6 kcal/mol)**

**O=[N+]([O-])c1ccc(C2C=C2CF)cc1**

bond: radicals formed | bond dissociation enthalpy (kcal/mol)
- C-H: O=[N+]([O-])c1ccc(C2C=C2[CH]F)cc1 + [H] | 84.7
- C-H: O=[N+]([O-])c1ccc([C]2C=C2CF)cc1 + [H] | 89.4
- C-F: [CH2]C1=CC1c1ccc([N+](=O)[O-])cc1 + [F] | 95.5
- C-C: O=[N+]([O-])c1ccc(C2[C]=C2)cc1 + [CH2]F | 99.4
- C-C: O=[N+]([O-])c1cc[c]cc1 + FCC1=C[CH]1 | 106.5
- C-H: O=[N+]([O-])c1ccc(C2[C]=C2CF)cc1 + [H] | 107.5
- C-H: O=[N+]([O-])c1c[c]c(C2C=C2CF)cc1 + [H] | 113.6
- C-H: O=[N+]([O-])c1[c]cc(C2C=C2CF)cc1 + [H] | 115.3

**OB(O)C1=CC1Oc1ccccc1**

- C-O: OB(O)C1=C[CH]1 + [O]c1ccccc1 | 69.5
- C-H: OB(O)C1=C[C]1Oc1ccccc1 + [H] | 101.2
- C-H: OB(O)C1=[C]C1Oc1ccccc1 + [H] | 107.7
- C-H: OB(O)C1=CC1Oc1[c]cccc1 + [H] | 112.2
- C-H: OB(O)C1=CC1Oc1c[c]ccc1 + [H] | 112.5
- C-H: OB(O)C1=CC1Oc1cc[c]cc1 + [H] | 113.9
- O-H: [O]B(O)C1=CC1Oc1ccccc1 + [H] | 116.2
- C-B: O[B]O + [C]1=CC1Oc1ccccc1 | 118.8
- B-O: [OH] + O[B]C1=CC1Oc1ccccc1 | 149.0